Bonds broken and formed, computed (isolated molecules, 298.15 K, bond dissociation enthalpies in kJ/mol, from a machine-learned potential, ±2 kJ/mol):

O=CN1CCC(S)CC1 + C (methane) -> CC(=O)N1CCC(S)CC1 + [H][H] (hydrogen)
Broken: C-H in O=CN1CCC(S)CC1 395, C-H in C (methane) 438
Formed: C-C in CC(=O)N1CCC(S)CC1 360, H-H in [H][H] (hydrogen) 435
ΔH = 833 - 795 = 38 kJ/mol